# Enthalpies of homolysis (computed, gas phase, 298.15 K, machine-learned potential, ±0.02 eV)

## FC(F)C1CCCN1

bond	radicals formed	enthalpy of homolysis (eV)
C-F	fluorine atom, [F] + F[CH]C1CCCN1	5.308
C-H	F[C](F)C1CCCN1 + hydrogen atom, [H]	4.437
C-H	FC(F)C1[CH]CCN1 + hydrogen atom, [H]	4.236
C-H	FC(F)C1C[CH]CN1 + hydrogen atom, [H]	4.233
N-H	FC(F)C1CCC[N]1 + hydrogen atom, [H]	4.060
C-H	FC(F)C1CC[CH]N1 + hydrogen atom, [H]	3.958
C-H	FC(F)[C]1CCCN1 + hydrogen atom, [H]	3.931
C-C	F[CH]F + [CH]1CCCN1	3.837

## FC(F)C1CCCSC1

bond	radicals formed	enthalpy of homolysis (eV)
C-F	fluorine atom, [F] + F[CH]C1CCCSC1	5.250
C-H	F[C](F)C1CCCSC1 + hydrogen atom, [H]	4.383
C-H	FC(F)C1[CH]CCSC1 + hydrogen atom, [H]	4.317
C-H	FC(F)C1C[CH]CSC1 + hydrogen atom, [H]	4.266
C-H	FC(F)[C]1CCCSC1 + hydrogen atom, [H]	4.253
C-C	F[CH]F + [CH]1CCCSC1	4.060
C-H	FC(F)C1CC[CH]SC1 + hydrogen atom, [H]	4.058
C-H	FC(F)C1[CH]SCCC1 + hydrogen atom, [H]	4.039

## FC(F)C1CCNC1

bond	radicals formed	enthalpy of homolysis (eV)
C-F	fluorine atom, [F] + F[CH]C1CCNC1	5.307
C-H	F[C](F)C1CCNC1 + hydrogen atom, [H]	4.426
C-H	FC(F)[C]1CCNC1 + hydrogen atom, [H]	4.299
C-H	FC(F)C1[CH]CNC1 + hydrogen atom, [H]	4.262
C-C	F[CH]F + [CH]1CCNC1	4.091
N-H	FC(F)C1CC[N]C1 + hydrogen atom, [H]	4.033
C-H	FC(F)C1C[CH]NC1 + hydrogen atom, [H]	3.959
C-H	FC(F)C1[CH]NCC1 + hydrogen atom, [H]	3.943

## FC(F)C1CCON1

bond	radicals formed	enthalpy of homolysis (eV)
C-F	fluorine atom, [F] + F[CH]C1CCON1	5.246
C-H	F[C](F)C1CCON1 + hydrogen atom, [H]	4.445
C-H	FC(F)C1[CH]CON1 + hydrogen atom, [H]	4.336
C-H	FC(F)[C]1CCON1 + hydrogen atom, [H]	4.132
C-H	FC(F)C1C[CH]ON1 + hydrogen atom, [H]	4.119
C-C	F[CH]F + [CH]1CCON1	3.923
N-H	FC(F)C1CCO[N]1 + hydrogen atom, [H]	3.441

## FC(F)C1CNCS1

bond	radicals formed	enthalpy of homolysis (eV)
C-F	fluorine atom, [F] + F[CH]C1CNCS1	5.237
C-H	F[C](F)C1CNCS1 + hydrogen atom, [H]	4.382
N-H	FC(F)C1C[N]CS1 + hydrogen atom, [H]	4.155
C-H	FC(F)C1[CH]NCS1 + hydrogen atom, [H]	4.126
C-H	FC(F)[C]1CNCS1 + hydrogen atom, [H]	4.017
C-H	FC(F)C1CN[CH]S1 + hydrogen atom, [H]	3.968
C-C	F[CH]F + [CH]1CNCS1	3.785

## FC(F)C1NCC1Br

bond	radicals formed	enthalpy of homolysis (eV)
C-F	fluorine atom, [F] + F[CH]C1NCC1Br	5.191
C-H	F[C](F)C1NCC1Br + hydrogen atom, [H]	4.415
C-H	FC(F)C1NC[C]1Br + hydrogen atom, [H]	4.323
N-H	FC(F)C1[N]CC1Br + hydrogen atom, [H]	4.145
C-H	FC(F)C1N[CH]C1Br + hydrogen atom, [H]	4.006
C-H	FC(F)[C]1NCC1Br + hydrogen atom, [H]	4.002
C-C	F[CH]F + BrC1[CH]NC1	3.791
C-Br	FC(F)C1[CH]CN1 + bromine atom, [Br]	3.099